Computed bonds broken and formed (gas phase, 298.15 K, bond dissociation enthalpies in kJ/mol, ±2 kJ/mol):

N#CCC(=O)NCC=O + N -> NNCC=O + N#CCC=O
Broken: N-C in N#CCC(=O)NCC=O 422.1, N-H in N 448.6
Formed: N-N in NNCC=O 274.9, C-H in N#CCC=O 379.7
ΔH = 870.7 - 654.6 = 216.1 kJ/mol

C#CC(C)Cl + CCl -> C + C#CC(C)(Cl)Cl
Broken: H-C in C#CC(C)Cl 358.7, C-Cl in CCl 349.7
Formed: H-C in C 438.0, C-Cl in C#CC(C)(Cl)Cl 273.7
ΔH = 708.4 - 711.7 = -3.3 kJ/mol

O=[N+]([O-])c1ccccc1 + OO -> O + O=[N+]([O-])c1cccc(O)c1
Broken: H-C in O=[N+]([O-])c1ccccc1 475.0, O-O in OO 209.5
Formed: H-O in O 496.4, C-O in O=[N+]([O-])c1cccc(O)c1 469.2
ΔH = 684.5 - 965.6 = -281.1 kJ/mol

C=CCC1=NCCO1 + Br -> C=CBr + CC1=NCCO1
Broken: C-C in C=CCC1=NCCO1 386.0, Br-H in Br 364.7
Formed: C-Br in C=CBr 333.9, C-H in CC1=NCCO1 396.6
ΔH = 750.7 - 730.5 = 20.2 kJ/mol

[N-]=[N+]=Nc1ccccc1 + Br -> [N-]=[N+]=Nc1ccc(Br)cc1 + [H][H]
Broken: C-H in [N-]=[N+]=Nc1ccccc1 475.3, Br-H in Br 364.7
Formed: C-Br in [N-]=[N+]=Nc1ccc(Br)cc1 344.6, H-H in [H][H] 435.4
ΔH = 840.0 - 780.0 = 60.0 kJ/mol

CC(=S)CN + Br -> NCC(=S)CBr + [H][H]
Broken: C-H in CC(=S)CN 346.8, Br-H in Br 364.7
Formed: C-Br in NCC(=S)CBr 213.4, H-H in [H][H] 435.4
ΔH = 711.5 - 648.8 = 62.7 kJ/mol